Electron affinities of radicals, calculated (gas phase, 298.15 K, machine-learned potential, ±1.9 kJ/mol)

radical	anion	electron affinity (kJ/mol)
CC(=N)O[CH]C(C)=O	CC(=N)O[CH-]C(C)=O	186
COC[C](C#N)SC	COC[C-](C#N)SC	191
[CH2]C(=O)Nn1cccc1	[CH2-]C(=O)Nn1cccc1	198
[CH2]C(=O)COC(C)=N	[CH2-]C(=O)COC(C)=N	213
CC(=O)[N]n1cccc1	CC(=O)[N-]n1cccc1	255
[CH2]S(=O)(=O)c1nnns1	[CH2-]S(=O)(=O)c1nnns1	309
O=C(Br)[CH]C(F)F	O=C(Br)[CH-]C(F)F	335
O=[N+]([O-])C1=C[N]N=N1	O=[N+]([O-])c1c[n-]nn1	475